Computed isomers (isolated molecules, 298.15 K)

C14H19ClN4O4 (±1.4 kJ/mol)

isomer: relative enthalpy (kJ/mol)
NC(=O)c1nc(Cl)ccc1C(=O)N(CO)[C@@H]1C[C@@H](N)CC[C@@H]1O: 14
NC(=O)c1nc(Cl)ccc1C(=O)N(CO)[C@@H]1C[C@H](N)CC[C@H]1O: 1
NC(=O)c1nc(Cl)ccc1C(=O)N(CO)[C@@H]1C[C@H](N)CC[C@@H]1O: 0

C9H10F3NO3 (±3 kJ/mol)

CO/C(COC(F)(F)F)=N/Cc1ccco1: 118
CNCCC(=O)c1ccoc1OC(F)(F)F: 96
FC(F)(F)OCOCOCc1ccncc1: 62
COc1ncc(C(F)(F)F)cc1OCCO: 54
O[C@H](COC(F)(F)F)[C@@H](O)c1ccncc1: 0